Reaction enthalpies from bond strengths (computed, gas phase, 298.15 K, bond dissociation enthalpies in kJ/mol, from a machine-learned potential, ±2 kJ/mol):

O=C(O)CN1CC1 + Br → BrN1CC1 + CC(=O)O; broken N-C in O=C(O)CN1CC1 309.5, Br-H in Br 364.7; formed N-Br in BrN1CC1 191.2, C-H in CC(=O)O 412.6; ΔH 674.2 - 603.8 = 70.4 kJ/mol

O=C(O)CC1C=CC=CC1=O + Br → O=C(O)CBr + O=C1C=CC=CC1; broken C-C in O=C(O)CC1C=CC=CC1=O 231.2, Br-H in Br 364.7; formed C-Br in O=C(O)CBr 259.6, C-H in O=C1C=CC=CC1 290.9; ΔH 595.9 - 550.5 = 45.4 kJ/mol